Reaction enthalpies from bond strengths, computed (gas phase, 298.15 K, bond dissociation enthalpies in kcal/mol, ±0.5 kcal/mol)

CSCC(=O)CN + hydrogen peroxide, OO -> CSC(O)C(=O)CN + water, O; broken C-H in CSCC(=O)CN 85.2, O-O in hydrogen peroxide, OO 50.1; formed C-O in CSC(O)C(=O)CN 82.3, H-O in water, O 118.6; ΔH 135.3 - 200.9 = -65.6 kcal/mol

CSCC(=O)CS + hydrogen chloride, Cl -> O=C(CS)CCl + methanethiol, CS; broken C-S in CSCC(=O)CS 68.1, Cl-H in hydrogen chloride, Cl 103.0; formed C-Cl in O=C(CS)CCl 75.8, S-H in methanethiol, CS 86.1; ΔH 171.1 - 161.9 = 9.2 kcal/mol

CSCC(C)=O + bromine, BrBr -> CSCBr + CC(=O)Br; broken C-C in CSCC(C)=O 76.2, Br-Br in bromine, BrBr 46.0; formed C-Br in CSCBr 62.6, C-Br in CC(=O)Br 69.3; ΔH 122.2 - 131.9 = -9.7 kcal/mol

N#CCC(=O)CBr + bromine, BrBr -> BrCBr + N#CCC(=O)Br; broken C-C in N#CCC(=O)CBr 83.1, Br-Br in bromine, BrBr 46.0; formed C-Br in BrCBr 65.5, C-Br in N#CCC(=O)Br 68.1; ΔH 129.1 - 133.6 = -4.5 kcal/mol

N#CCC(=O)CF + water, O -> N#CCO + O=CCF; broken C-C in N#CCC(=O)CF 74.8, O-H in water, O 118.6; formed C-O in N#CCO 83.3, C-H in O=CCF 90.0; ΔH 193.4 - 173.3 = 20.1 kcal/mol

N#CCC(=O)CS + chloromethane, CCl -> methanethiol, CS + N#CCC(=O)CCl; broken S-C in N#CCC(=O)CS 67.5, C-Cl in chloromethane, CCl 83.6; formed S-C in methanethiol, CS 74.4, C-Cl in N#CCC(=O)CCl 74.4; ΔH 151.1 - 148.8 = 2.3 kcal/mol